Geometry (computed, isolated molecules, Å, at the energy minimum)

49
C21H26N2
H -0.661 2.027 -0.017
C -3.851 -1.128 -0.360
H -0.943 2.959 2.139
H -3.649 -0.137 0.058
C 1.322 0.386 -1.600
H 1.613 4.143 2.827
N 0.642 0.484 1.627
C 3.160 0.050 0.071
H -0.023 -0.057 1.088
N 3.955 -0.689 0.472
C 1.912 0.878 -2.848
C 2.176 2.339 1.741
C -1.021 -1.680 -0.591
H -1.653 0.182 -1.450
H 2.821 2.981 1.136
C -0.058 3.340 1.636
H -1.637 -3.471 2.226
C -1.746 -0.889 -1.661
H 2.656 1.848 -0.785
H -3.538 -2.044 1.575
H -3.717 -0.541 -2.443
H 0.646 3.141 -0.419
H 0.318 0.801 -1.531
C 1.214 -1.154 -1.691
H 2.102 -2.688 0.303
H 0.818 -3.762 2.126
C -1.067 -3.018 1.424
C 2.126 0.976 -0.396
C 0.235 2.511 0.374
C -3.229 -1.221 -1.744
C 1.027 -2.583 0.343
H -3.663 -3.173 0.245
C 1.183 3.183 2.546
H -4.934 -1.243 -0.405
C 1.294 1.495 0.813
C 0.382 -1.817 -0.624
H 1.319 -0.174 1.996
H -1.267 -1.050 -2.628
H 2.860 1.609 -4.773
H 0.803 -1.375 -2.677
H -0.250 4.381 1.381
C 0.307 -3.181 1.371
C 2.418 1.266 -3.871
H -3.360 -2.234 -2.133
H 0.909 2.664 3.461
C -1.743 -2.283 0.447
H 2.819 1.718 2.364
H 2.222 -1.571 -1.676
C -3.251 -2.201 0.534

Structure: C#C[C@@H](Cc1cccc2c1CCCC2)[C@H](C#N)C1(N)CCCC1

43
C15H22BN3O2
H 0.620 -2.365 0.586
C 0.121 0.413 0.706
H -1.823 -1.566 1.141
H 0.314 -0.408 -1.216
H -1.207 -0.380 -3.037
C -1.019 0.337 1.742
H 2.165 -1.623 -3.572
N -3.098 0.418 -2.913
H 1.424 3.264 -0.573
C 1.332 -0.414 1.185
C -4.005 0.983 -2.107
N 0.512 1.825 0.610
H -0.326 2.382 0.513
N -0.384 -0.166 -0.531
C -2.238 1.129 1.259
C 3.393 -0.974 -1.994
H 3.978 -1.427 -3.938
C -1.403 -1.110 2.041
O 2.367 -0.877 -1.086
H -4.950 1.252 -2.560
H 1.646 0.065 2.119
B 2.573 -0.479 0.212
C -3.769 1.222 -0.762
H -3.102 0.862 1.871
C 0.926 -1.867 1.508
C -1.599 0.272 -1.025
H -2.090 2.202 1.414
O 3.857 -0.252 0.611
H -0.638 0.798 2.657
H 0.141 -1.519 3.476
H 1.123 1.759 -1.450
H -4.537 1.681 -0.152
H 2.432 1.872 -0.260
H 3.911 0.037 1.522
C -2.549 0.870 -0.192
H 1.794 -2.410 1.891
H 4.371 -0.711 -1.619
H -0.502 -2.957 2.698
C -0.209 -1.921 2.520
H -2.189 -1.111 2.799
C 1.410 2.180 -0.481
C -1.934 0.079 -2.374
C 3.159 -1.364 -3.240

Structure: C=COB(O)[C@@H]1CCC[C@@H]2Cc3ccncc3N[C@@]21NC

43
C15H22BN3O2
C 0.937 0.264 -2.112
H -1.988 3.871 2.283
H -0.652 -0.704 2.835
H 0.003 1.588 -0.880
H -4.944 3.324 1.599
H -1.441 -3.013 2.517
H 2.456 1.280 -0.144
N 0.121 0.599 -1.037
C -1.249 0.064 0.891
H 3.062 -0.438 -5.198
C 0.072 -0.224 0.146
H 1.084 -3.021 -1.658
H 2.147 -2.168 -0.567
C 1.195 1.205 -3.118
C 2.516 0.426 0.526
C -1.374 -2.355 1.649
H 0.772 -2.587 1.514
C 2.259 -1.260 -3.379
C -4.089 3.875 1.960
N 1.189 0.134 1.071
H 3.160 0.704 1.358
H 0.460 1.699 1.668
O -2.654 2.087 1.450
H -4.230 4.870 2.348
H -0.121 -3.676 0.481
H -2.056 -0.144 0.183
C 1.490 -1.011 -2.247
H 1.264 -0.570 1.793
N 1.937 0.966 -4.192
H 2.702 -2.237 -3.525
C -0.105 -2.651 0.859
C -1.426 -0.894 2.085
H 0.771 2.201 -3.034
C 1.254 -2.050 -1.188
H -0.840 -1.776 -0.939
H -2.378 -0.683 2.573
C 0.058 -1.695 -0.316
C -2.869 3.351 1.934
O -0.313 2.304 1.743
H -2.240 -2.567 1.018
C 2.462 -0.259 -4.317
B -1.389 1.565 1.382
H 2.989 -0.395 -0.015

Structure: C=COB(O)[C@@H]1CCC[C@@H]2Cc3ccncc3N[C@]21NC

43
C15H22BN3O2
C 2.322 -2.132 2.337
H -1.093 0.039 -3.059
O 1.183 -1.713 1.693
H -0.024 -0.115 1.694
C -3.152 -0.345 0.242
C 0.030 -1.747 -2.650
C -0.546 -1.669 -0.175
N 0.623 3.665 2.453
H 0.092 1.824 3.198
H -1.896 -2.127 -1.793
H -4.092 0.148 0.002
O 1.645 -3.091 -0.133
H 1.094 5.428 1.491
H -0.739 -3.399 -1.470
H -0.245 -2.197 -3.605
C -0.013 1.803 1.051
C -0.747 -0.141 -0.279
H 1.198 0.197 -1.062
N -0.446 0.485 1.004
C -0.852 -2.313 -1.536
C 0.784 4.402 1.345
H -2.911 -0.146 1.290
H -0.925 2.206 -1.904
N -2.132 0.133 -0.683
H -1.286 -2.031 0.550
C 0.188 2.571 -0.099
H 0.617 0.164 -3.464
H 3.541 -1.983 4.015
H 0.799 2.344 -2.128
H 2.910 -2.868 1.809
C 2.644 -1.641 3.527
C -0.089 -0.231 -2.729
C 0.229 2.409 2.294
H -3.307 -1.416 0.114
H 1.336 -3.368 -0.996
H -2.233 1.136 -0.767
C 0.173 0.426 -1.379
H 0.756 4.522 -0.794
H 1.081 -2.001 -2.479
C 0.583 3.895 0.072
B 0.833 -2.164 0.445
C 0.039 1.943 -1.456
H 2.027 -0.903 4.016

Structure: C=COB(O)[C@@H]1CCC[C@H]2Cc3ccncc3N[C@@]21NC